# Geometry and vibrations (calculated, isolated molecules, Å, at the energy minimum)

## O=CC(=O)CCC(=O)c1ccc(Cl)cc1, C11H9ClO3

Harmonic vibrations (cm^-1): 18, 36, 40, 88, 102, 113, 116, 205, 232, 262, 278, 313, 339, 413, 452, 463, 473, 517, 534, 571, 637, 658, 711, 729, 771, 777, 839, 855, 898, 969, 983, 1000, 1007, 1021, 1035, 1068, 1120, 1124, 1170, 1196, 1218, 1240, 1270, 1315, 1328, 1364, 1388, 1401, 1432, 1456, 1475, 1529, 1616, 1641, 1732, 1762, 1774, 2982, 3050, 3062, 3097, 3133, 3201, 3206, 3218, 3219
Zero-point energy: 110.4 kcal/mol
Entropy at 298.15 K (vibrations below 60 cm^-1 counted as 60): 501.3 J/(mol K)
Rotational constants (GHz): 1.924, 0.191, 0.184

24
O=CC(=O)CCC(=O)c1ccc(Cl)cc1
H -1.254 2.017 -2.727
H 0.249 1.111 -2.884
C 1.114 -1.477 1.405
H -2.124 -0.985 0.511
C -1.462 -2.359 2.001
C 0.931 -2.446 2.378
Cl -0.595 -4.087 3.877
O 1.966 2.872 -3.297
H -1.466 -0.168 -1.538
C 0.328 2.765 -1.547
C 0.021 -0.943 0.719
C -0.360 -2.878 2.667
H 1.770 -2.865 2.913
H -1.564 1.171 -0.405
C 1.606 3.253 -2.213
H -2.453 -2.709 2.246
C -0.406 1.609 -2.173
H 2.104 -1.119 1.161
O 1.397 0.515 -0.520
H 2.152 4.008 -1.626
C 0.272 0.100 -0.313
C -1.264 -1.390 1.025
C -0.898 0.654 -1.100
O -0.062 3.353 -0.564

## O=CCCC(=O)Br, C4H5BrO2

Harmonic vibrations (cm^-1): 40, 84, 132, 223, 248, 317, 370, 461, 634, 674, 785, 877, 946, 961, 1034, 1094, 1214, 1253, 1367, 1391, 1416, 1443, 1454, 1784, 1856, 2952, 3047, 3074, 3092, 3127
Zero-point energy: 53.4 kcal/mol
Entropy at 298.15 K (vibrations below 60 cm^-1 counted as 60): 376.8 J/(mol K)
Rotational constants (GHz): 4.254, 0.806, 0.797

12
O=CCCC(=O)Br
O -1.712 1.206 0.050
H 1.373 0.892 0.368
C 0.129 -0.871 0.149
C 0.170 -0.806 -1.353
O 0.534 0.098 -2.022
H 0.842 -1.638 0.452
C 0.449 0.474 0.771
H 0.600 0.372 1.848
H -0.445 2.500 0.918
H -0.861 -1.221 0.436
Br -0.424 -2.482 -2.176
C -0.654 1.477 0.560